**Computed conformers (isolated molecules, atoms numbered as in the SMILES, hydrogens last, ±0.4 kJ/mol)**

CN1CC[C@H]([Si](C)(C)C)[C@@H](C(F)F)[C@@H]([N+](=O)[O-])C1:

conformer	shape	energy above the lowest (kJ/mol)
1	C4-C5-Si6-C7 174°; C5-C10-C11-F12 -67°; C10-C14-N15-O16 129°	0.00
2	C4-C5-Si6-C7 -176°; C5-C10-C11-F12 177°; C10-C14-N15-O16 -158°	0.87
3	C4-C5-Si6-C7 -177°; C5-C10-C11-F12 -67°; C10-C14-N15-O16 -154°	7.55
4	C4-C5-Si6-C7 -38°; C5-C10-C11-F12 -56°; C10-C14-N15-O16 -171°	13.21
5	C4-C5-Si6-C7 -51°; C5-C10-C11-F12 -61°; C10-C14-N15-O16 -108°	14.65

C#CCCC[C@H](Cl)NC(C)=O:

conformer	shape	energy above the lowest (kJ/mol)
1	C2-C3-C4-C5 -50°; C3-C4-C5-C6 -63°; C4-C5-C6-Cl7 -166°; C5-C6-N8-C9 -150°; C6-N8-C9-C10 -174°	0.00
2	C2-C3-C4-C5 63°; C3-C4-C5-C6 -180°; C4-C5-C6-Cl7 -172°; C5-C6-N8-C9 -148°; C6-N8-C9-C10 -174°	1.99
3	C2-C3-C4-C5 -61°; C3-C4-C5-C6 -173°; C4-C5-C6-Cl7 -60°; C5-C6-N8-C9 -150°; C6-N8-C9-C10 -172°	2.85
4	C2-C3-C4-C5 -62°; C3-C4-C5-C6 177°; C4-C5-C6-Cl7 -173°; C5-C6-N8-C9 -146°; C6-N8-C9-C10 -174°	3.54
5	C2-C3-C4-C5 -72°; C3-C4-C5-C6 71°; C4-C5-C6-Cl7 -178°; C5-C6-N8-C9 -154°; C6-N8-C9-C10 -172°	4.90